## Bond dissociation enthalpies (computed, isolated molecules, 298.15 K, ±0.019 eV)

### C=CCSCC=O

{"bond": "C-C", "radicals_formed": "vinyl radical ([CH]=C) + [CH2]SCC=O", "bond_dissociation_enthalpy_ev": 4.146}
{"bond": "C-S", "radicals_formed": "allyl radical ([CH2]C=C) + O=CC[S]", "bond_dissociation_enthalpy_ev": 2.698}
{"bond": "C-S", "radicals_formed": "C=CC[S] + [CH2]C=O", "bond_dissociation_enthalpy_ev": 2.994}
{"bond": "C-C", "radicals_formed": "[CH2]SCC=C + formyl radical ([CH]=O)", "bond_dissociation_enthalpy_ev": 3.354}
{"bond": "C-H", "radicals_formed": "[CH]=CCSCC=O + hydrogen atom ([H])", "bond_dissociation_enthalpy_ev": 4.848}
{"bond": "C-H", "radicals_formed": "C=[C]CSCC=O + hydrogen atom ([H])", "bond_dissociation_enthalpy_ev": 4.743}
{"bond": "C-H", "radicals_formed": "C=C[CH]SCC=O + hydrogen atom ([H])", "bond_dissociation_enthalpy_ev": 3.650}
{"bond": "C-H", "radicals_formed": "C=CCS[CH]C=O + hydrogen atom ([H])", "bond_dissociation_enthalpy_ev": 3.667}
{"bond": "C-H", "radicals_formed": "C=CCSC[C]=O + hydrogen atom ([H])", "bond_dissociation_enthalpy_ev": 3.920}

### C=CCSCCC

{"bond": "C-C", "radicals_formed": "vinyl radical ([CH]=C) + [CH2]SCCC", "bond_dissociation_enthalpy_ev": 4.068}
{"bond": "C-S", "radicals_formed": "allyl radical ([CH2]C=C) + CCC[S]", "bond_dissociation_enthalpy_ev": 2.600}
{"bond": "C-S", "radicals_formed": "C=CC[S] + [CH2]CC", "bond_dissociation_enthalpy_ev": 3.256}
{"bond": "C-C", "radicals_formed": "[CH2]SCC=C + ethyl radical ([CH2]C)", "bond_dissociation_enthalpy_ev": 3.553}
{"bond": "C-C", "radicals_formed": "[CH2]CSCC=C + methyl radical ([CH3])", "bond_dissociation_enthalpy_ev": 3.839}
{"bond": "C-H", "radicals_formed": "[CH]=CCSCCC + hydrogen atom ([H])", "bond_dissociation_enthalpy_ev": 4.835}
{"bond": "C-H", "radicals_formed": "C=[C]CSCCC + hydrogen atom ([H])", "bond_dissociation_enthalpy_ev": 4.689}
{"bond": "C-H", "radicals_formed": "C=C[CH]SCCC + hydrogen atom ([H])", "bond_dissociation_enthalpy_ev": 3.569}
{"bond": "C-H", "radicals_formed": "C=CCS[CH]CC + hydrogen atom ([H])", "bond_dissociation_enthalpy_ev": 4.059}
{"bond": "C-H", "radicals_formed": "C=CCSC[CH]C + hydrogen atom ([H])", "bond_dissociation_enthalpy_ev": 4.217}
{"bond": "C-H", "radicals_formed": "[CH2]CCSCC=C + hydrogen atom ([H])", "bond_dissociation_enthalpy_ev": 4.409}

### C=CCSCCO

{"bond": "C-C", "radicals_formed": "vinyl radical ([CH]=C) + [CH2]SCCO", "bond_dissociation_enthalpy_ev": 4.027}
{"bond": "C-S", "radicals_formed": "allyl radical ([CH2]C=C) + OCC[S]", "bond_dissociation_enthalpy_ev": 2.560}
{"bond": "C-S", "radicals_formed": "C=CC[S] + [CH2]CO", "bond_dissociation_enthalpy_ev": 3.274}
{"bond": "C-C", "radicals_formed": "[CH2]SCC=C + [CH2]O", "bond_dissociation_enthalpy_ev": 3.461}
{"bond": "C-O", "radicals_formed": "[CH2]CSCC=C + hydroxyl radical ([OH])", "bond_dissociation_enthalpy_ev": 4.046}
{"bond": "C-H", "radicals_formed": "[CH]=CCSCCO + hydrogen atom ([H])", "bond_dissociation_enthalpy_ev": 4.835}
{"bond": "C-H", "radicals_formed": "C=[C]CSCCO + hydrogen atom ([H])", "bond_dissociation_enthalpy_ev": 4.673}
{"bond": "C-H", "radicals_formed": "C=C[CH]SCCO + hydrogen atom ([H])", "bond_dissociation_enthalpy_ev": 3.511}
{"bond": "C-H", "radicals_formed": "C=CCS[CH]CO + hydrogen atom ([H])", "bond_dissociation_enthalpy_ev": 4.049}
{"bond": "C-H", "radicals_formed": "C=CCSC[CH]O + hydrogen atom ([H])", "bond_dissociation_enthalpy_ev": 4.069}
{"bond": "O-H", "radicals_formed": "C=CCSCC[O] + hydrogen atom ([H])", "bond_dissociation_enthalpy_ev": 4.590}

### C=CCSCF

{"bond": "C-C", "radicals_formed": "vinyl radical ([CH]=C) + [CH2]SCF", "bond_dissociation_enthalpy_ev": 4.159}
{"bond": "C-S", "radicals_formed": "allyl radical ([CH2]C=C) + FC[S]", "bond_dissociation_enthalpy_ev": 2.637}
{"bond": "C-S", "radicals_formed": "C=CC[S] + [CH2]F", "bond_dissociation_enthalpy_ev": 3.338}
{"bond": "C-F", "radicals_formed": "[CH2]SCC=C + fluorine atom ([F])", "bond_dissociation_enthalpy_ev": 4.573}
{"bond": "C-H", "radicals_formed": "[CH]=CCSCF + hydrogen atom ([H])", "bond_dissociation_enthalpy_ev": 4.843}
{"bond": "C-H", "radicals_formed": "C=[C]CSCF + hydrogen atom ([H])", "bond_dissociation_enthalpy_ev": 4.739}
{"bond": "C-H", "radicals_formed": "C=C[CH]SCF + hydrogen atom ([H])", "bond_dissociation_enthalpy_ev": 3.637}
{"bond": "C-H", "radicals_formed": "C=CCS[CH]F + hydrogen atom ([H])", "bond_dissociation_enthalpy_ev": 4.199}